**Calculated electron affinities of radicals (gas phase, 298.15 K, ±0.03 eV)**

radical	anion	electron affinity (eV)
O=C([CH]c1ccccc1)Nc1cccc(Br)c1	O=C([CH-]c1ccccc1)Nc1cccc(Br)c1	2.284
O=C(Cc1ccccc1)[N]c1cccc(Br)c1	O=C(Cc1ccccc1)[N-]c1cccc(Br)c1	3.133
CC(C)C[N]S(=O)(=O)c1cccc(CN)c1	CC(C)C[N-]S(=O)(=O)c1cccc(CN)c1	3.240
CC(C)CNS(=O)(=O)c1cccc(C[NH])c1	CC(C)CNS(=O)(=O)c1cccc(C[NH-])c1	1.504
CC1CCN(C[O])CC1	CC1CCN(C[O-])CC1	2.084
CC(C)(C)c1cc([S])on1	CC(C)(C)c1cc([S-])on1	2.797